Electron affinities of radicals, calculated (isolated molecules, 298.15 K, from a machine-learned potential, ±1.8 kJ/mol):

radical	anion	electron affinity (kJ/mol)
NC(=O)[C](O)Cl	NC(=O)[C-](O)Cl	128
O=C(O)[C](O)Cl	O=C(O)[C-](O)Cl	161
[NH]C(=O)C(O)Cl	[NH-]C(=O)C(O)Cl	357